# Enthalpies of homolysis (computed, gas phase, 298.15 K, from a machine-learned potential, ±2 kJ/mol)

## CC(=O)c1ccc(CO)s1

| bond | radicals formed | enthalpy of homolysis (kJ/mol) |
| --- | --- | --- |
| C-C | [CH3] + O=[C]c1ccc(CO)s1 | 356 |
| C-C | C[C]=O + OCc1cc[c]s1 | 433 |
| C-C | CC(=O)c1cc[c]s1 + [CH2]O | 433 |
| C-O | [CH2]c1ccc(C(C)=O)s1 + [OH] | 323 |
| C-H | [CH2]C(=O)c1ccc(CO)s1 + [H] | 405 |
| C-H | CC(=O)c1[c]cc(CO)s1 + [H] | 482 |
| C-H | CC(=O)c1c[c]c(CO)s1 + [H] | 483 |
| C-H | CC(=O)c1ccc([CH]O)s1 + [H] | 336 |
| O-H | CC(=O)c1ccc(C[O])s1 + [H] | 442 |

## Cc1cscc1C#N

| bond | radicals formed | enthalpy of homolysis (kJ/mol) |
| --- | --- | --- |
| C-C | [CH3] + N#Cc1[c]csc1 | 456 |
| C-C | Cc1[c]csc1 + [C]#N | 574 |
| C-H | [CH2]c1cscc1C#N + [H] | 380 |
| C-H | Cc1[c]scc1C#N + [H] | 496 |
| C-H | Cc1cs[c]c1C#N + [H] | 499 |

## CC(C)c1cccc(C(=O)OCC(N)=O)c1

| bond | radicals formed | enthalpy of homolysis (kJ/mol) |
| --- | --- | --- |
| C-C | [CH3] + C[CH]c1cccc(C(=O)OCC(N)=O)c1 | 321 |
| C-C | C[CH]C + NC(=O)COC(=O)c1c[c]ccc1 | 425 |
| C-C | CC(C)c1c[c]ccc1 + NC(=O)CO[C]=O | 452 |
| C-O | CC(C)c1cccc([C]=O)c1 + NC(=O)C[O] | 410 |
| C-O | CC(C)c1cccc(C([O])=O)c1 + [CH2]C(N)=O | 353 |
| C-C | [CH2]OC(=O)c1cccc(C(C)C)c1 + N[C]=O | 357 |
| C-N | CC(C)c1cccc(C(=O)OC[C]=O)c1 + [NH2] | 418 |
| C-H | [CH2]C(C)c1cccc(C(=O)OCC(N)=O)c1 + [H] | 425 |
| C-H | C[C](C)c1cccc(C(=O)OCC(N)=O)c1 + [H] | 363 |
| C-H | CC(C)c1[c]ccc(C(=O)OCC(N)=O)c1 + [H] | 469 |
| C-H | CC(C)c1c[c]cc(C(=O)OCC(N)=O)c1 + [H] | 472 |
| C-H | CC(C)c1cc[c]c(C(=O)OCC(N)=O)c1 + [H] | 473 |
| C-H | CC(C)c1cccc(C(=O)O[CH]C(N)=O)c1 + [H] | 387 |
| N-H | CC(C)c1cccc(C(=O)OCC([NH])=O)c1 + [H] | 473 |
| C-H | CC(C)c1[c]c(C(=O)OCC(N)=O)ccc1 + [H] | 475 |

## C=C(C=CS(C)(=O)=O)c1ccccc1

| bond | radicals formed | enthalpy of homolysis (kJ/mol) |
| --- | --- | --- |
| C-C | C=[C]c1ccccc1 + [CH]=CS(C)(=O)=O | 454 |
| C-S | [CH]=CC(=C)c1ccccc1 + C[S](=O)=O | 345 |
| C-S | C=C(C=C[S](=O)=O)c1ccccc1 + [CH3] | 301 |
| C-C | C=[C]C=CS(C)(=O)=O + [c]1ccccc1 | 449 |
| C-H | [CH]=C(C=CS(C)(=O)=O)c1ccccc1 + [H] | 473 |
| C-H | C=C([C]=CS(C)(=O)=O)c1ccccc1 + [H] | 429 |
| C-H | C=C(C=[C]S(C)(=O)=O)c1ccccc1 + [H] | 467 |
| C-H | [CH2]S(=O)(=O)C=CC(=C)c1ccccc1 + [H] | 435 |
| C-H | C=C(C=CS(C)(=O)=O)c1[c]cccc1 + [H] | 472 |
| C-H | C=C(C=CS(C)(=O)=O)c1c[c]ccc1 + [H] | 472 |
| C-H | C=C(C=CS(C)(=O)=O)c1cc[c]cc1 + [H] | 473 |